Computed bond dissociation enthalpies of NC=C[N+](=O)[O-] (gas phase, 298.15 K, ±0.4 kcal/mol):

bond  radicals formed                             bond dissociation enthalpy (kcal/mol)
C-N   [NH2] (amino radical) + [CH]=C[N+](=O)[O-]  112.9
N-H   [NH]C=C[N+](=O)[O-] + [H] (hydrogen atom)   97.5
C-H   N[C]=C[N+](=O)[O-] + [H] (hydrogen atom)    110.7
C-H   NC=[C][N+](=O)[O-] + [H] (hydrogen atom)    119.5
C-N   [CH]=CN + O=[N+][O-]                        80.5